## Electron affinities of radicals (calculated, isolated molecules, 298.15 K, ±2 kJ/mol)

radical: anion; electron affinity (kJ/mol)
C=CCNC(=O)[CH]N: C=CCNC(=O)[CH-]N; 107
CC#CCNC(=O)[CH]N: CC#CCNC(=O)[CH-]N; 108
CC(=O)CNC(=O)[CH]N: CC(=O)CNC(=O)[CH-]N; 110
CC(=O)[CH]NC(=O)CN: CC(=O)[CH-]NC(=O)CN; 180
[CH2]C(=O)CNC(=O)CN: [CH2-]C(=O)CNC(=O)CN; 231
C=CC[N]C(=O)CN: C=CC[N-]C(=O)CN; 282
CC#CC[N]C(=O)CN: CC#CC[N-]C(=O)CN; 288
CC(=O)C[N]C(=O)CN: CC(=O)C[N-]C(=O)CN; 316